# Enthalpies of isomers, calculated (gas phase, 298.15 K)

## C14H14O2 (±0.03 eV)

isomer: ΔH relative to the lowest isomer listed (eV)
- COC/C=C/c1cccc(-c2ccco2)c1: 0.657
- c1coc(OC[C@H]2CCc3ccccc32)c1: 0.000
- CC#CC(=O)/C=C/[C@H](O)Cc1ccccc1: 1.349
- CC#CCC(=O)/C=C/c1ccc(OC)cc1: 1.554

## C10H21N3O2S (±0.011 eV)

- O=S(=O)(N[C@H]1CCCNC1)[C@@H]1CCCNC1: 0.220
- O=S(=O)(N[C@H]1CCCNC1)[C@H]1CCCNC1: 0.000